## Weakest bonds (computed, gas phase, 298.15 K, machine-learned potential, ±0.5 kcal/mol)

molecule	weakest bond	bond dissociation enthalpy (kcal/mol)
COC(=O)c1ccc(O[N+](=O)[O-])cc1	N-O	17.6
CC(CCCc1ccccc1)O[N+](=O)[O-]	N-O	42.9
C#CCOO	O-O	45.4
OOCc1ccncc1	O-O	44.1
OOC1CCCO1	O-O	45.4
COOC=CC#N	O-O	15.9
CC#CCN(C)[N+](=O)[O-]	N-N	48.2